# Bond lengths and angles (calculated, gas phase, atoms numbered as in the SMILES, hydrogens last)

## CCc1cc2c(c3c(C)cccc13)[C@H]([N+](=O)[O-])[C@H](C(F)F)CN2

bond	length (Å)
C1-C2	1.529
C2-C3	1.506
C3:C4	1.360
C4:C5	1.415
C5:C6	1.386
C6:C7	1.445
C7:C8	1.439
C8-C9	1.511
C8:C10	1.381
C10:C11	1.399
C11:C12	1.367
C12:C13	1.412
C6-C14	1.497
C14-N15	1.532
N15=O16	1.224
N15-O17	1.219
C14-C18	1.531
C18-C19	1.512
C19-F20	1.357
C19-F21	1.361
C18-C22	1.515
C22-N23	1.444
C13:C3	1.434
N23-C5	1.385
C13:C7	1.433

angle	value (degrees)
C1-C2-C3	112.3
C2-C3-C4	118.8
C2-C3-C13	121.8
C4-C3-C13	119.3
C3-C4-C5	121.8
C4-C5-C6	120.6
C4-C5-N23	115.8
C6-C5-N23	123.6
C5-C6-C7	119.8
C5-C6-C14	116.5
C7-C6-C14	123.4
C6-C7-C8	125.0
C6-C7-C13	117.9
C8-C7-C13	117.0

## C[C@H](CO)C[C@H](NN)c1ncoc1[C@H](Br)CO

bond	length (Å)
C1-C2	1.525
C2-C3	1.518
C3-O4	1.429
C2-C5	1.533
C5-C6	1.532
C6-N7	1.461
N7-N8	1.424
C6-C9	1.501
C9:N10	1.396
N10:C11	1.289
C11:O12	1.341
O12:C13	1.377
C13-C14	1.477
C14-Br15	1.974
C14-C16	1.522
C16-O17	1.408
C13:C9	1.364

angle	value (degrees)
C1-C2-C3	109.2
C1-C2-C5	112.9
C3-C2-C5	114.3
C2-C3-O4	108.9
C2-C5-C6	117.9
C5-C6-N7	107.8
C5-C6-C9	115.4
N7-C6-C9	110.1
C6-N7-N8	114.1
C6-C9-N10	118.7
C6-C9-C13	132.8
N10-C9-C13	108.4
C9-N10-C11	104.7
N10-C11-O12	114.7

## C[C@H](CO)C[C@H](NN)c1ncoc1[C@@H](Br)CO

bond	length (Å)
C1-C2	1.526
C2-C3	1.526
C3-O4	1.411
C2-C5	1.531
C5-C6	1.533
C6-N7	1.466
N7-N8	1.430
C6-C9	1.510
C9:N10	1.394
N10:C11	1.290
C11:O12	1.343
O12:C13	1.374
C13-C14	1.468
C14-Br15	1.978
C14-C16	1.522
C16-O17	1.404
C13:C9	1.358

angle	value (degrees)
C1-C2-C3	108.9
C1-C2-C5	108.5
C3-C2-C5	114.5
C2-C3-O4	114.5
C2-C5-C6	116.8
C5-C6-N7	111.8
C5-C6-C9	111.9
N7-C6-C9	111.6
C6-N7-N8	111.5
C6-C9-N10	121.8
C6-C9-C13	129.9
N10-C9-C13	108.2
C9-N10-C11	104.6
N10-C11-O12	114.9

## C[C@H](CO)C[C@@H](NN)c1ncoc1[C@@H](Br)CO

bond	length (Å)
C1-C2	1.525
C2-C3	1.529
C3-O4	1.415
C2-C5	1.530
C5-C6	1.526
C6-N7	1.467
N7-N8	1.430
C6-C9	1.503
C9:N10	1.397
N10:C11	1.291
C11:O12	1.341
O12:C13	1.371
C13-C14	1.474
C14-Br15	1.971
C14-C16	1.522
C16-O17	1.404
C13:C9	1.358

angle	value (degrees)
C1-C2-C3	109.7
C1-C2-C5	109.4
C3-C2-C5	113.9
C2-C3-O4	112.9
C2-C5-C6	116.5
C5-C6-N7	108.0
C5-C6-C9	113.8
N7-C6-C9	111.3
C6-N7-N8	109.9
C6-C9-N10	122.2
C6-C9-C13	129.6
N10-C9-C13	108.1
C9-N10-C11	104.5
N10-C11-O12	115.0

## C#C[C@H]1CC[C@H]2CCC[C@H](S(N)(=O)=O)C[C@H]2C1

bond	length (Å)
C1#C2	1.206
C2-C3	1.462
C3-C4	1.533
C4-C5	1.525
C5-C6	1.532
C6-C7	1.536
C7-C8	1.527
C8-C9	1.532
C9-C10	1.531
C10-S11	1.785
S11-N12	1.651
S11=O13	1.430
S11=O14	1.430
C10-C15	1.529
C15-C16	1.532
C16-C17	1.529
C17-C3	1.534
C16-C6	1.541

angle	value (degrees)
C1-C2-C3	178.4
C2-C3-C4	111.2
C2-C3-C17	111.0
C4-C3-C17	111.1
C3-C4-C5	110.8
C4-C5-C6	111.9
C5-C6-C7	110.5
C5-C6-C16	108.0
C7-C6-C16	113.9
C6-C7-C8	115.6
C7-C8-C9	115.6
C8-C9-C10	113.7
C9-C10-S11	110.4
C9-C10-C15	112.5

## C#C[C@H]1CC[C@@H]2CCC[C@H](S(N)(=O)=O)C[C@@H]2C1

bond	length (Å)
C1#C2	1.206
C2-C3	1.462
C3-C4	1.531
C4-C5	1.521
C5-C6	1.529
C6-C7	1.534
C7-C8	1.529
C8-C9	1.530
C9-C10	1.526
C10-S11	1.785
S11-N12	1.651
S11=O13	1.430
S11=O14	1.430
C10-C15	1.528
C15-C16	1.538
C16-C17	1.530
C17-C3	1.531
C16-C6	1.535

angle	value (degrees)
C1-C2-C3	178.5
C2-C3-C4	111.4
C2-C3-C17	110.9
C4-C3-C17	109.3
C3-C4-C5	110.1
C4-C5-C6	113.2
C5-C6-C7	109.1
C5-C6-C16	111.7
C7-C6-C16	114.0
C6-C7-C8	116.8
C7-C8-C9	113.6
C8-C9-C10	115.1
C9-C10-S11	109.8
C9-C10-C15	115.9